Computed geometry and vibrations (isolated molecules, Å, at the energy minimum):

O=C(/C=C(/O)c1ccc(F)cc1)C[SiH3], C10H11FO2Si:

25
O=C(/C=C(/O)c1ccc(F)cc1)C[SiH3]
H -0.097 1.934 1.748
H -2.474 2.222 1.745
H 0.307 -0.599 -3.999
H 3.163 -2.720 -1.642
C -0.158 1.223 0.934
C 1.233 -0.046 -0.772
C 0.820 -0.712 -3.056
O -1.698 -0.148 -0.261
H -3.545 1.045 0.946
C 1.011 0.863 0.369
Si -2.718 0.181 3.085
H -1.498 0.391 3.891
C 2.447 -1.917 -1.719
H -2.858 -1.252 2.775
H -0.178 0.907 -2.074
C -2.608 1.170 1.487
H -3.888 0.639 3.858
C -1.485 0.677 0.612
F 2.003 -2.536 -3.935
C 1.756 -1.720 -2.900
H 2.883 1.177 0.339
C 2.183 -1.064 -0.654
H 2.699 -1.212 0.286
O 2.144 1.376 0.920
C 0.558 0.123 -1.981

Vibrational wavenumbers, cm⁻¹: 18, 38, 46, 75, 116, 121, 166, 191, 199, 262, 295, 363, 406, 418, 445, 455, 503, 523, 542, 576, 616, 630, 670, 687, 725, 750, 798, 830, 843, 858, 866, 874, 934, 962, 965, 966, 969, 981, 1034, 1050, 1115, 1136, 1165, 1178, 1203, 1256, 1271, 1296, 1324, 1331, 1433, 1442, 1447, 1552, 1634, 1656, 1673, 1736, 2253, 2257, 2270, 3053, 3123, 3182, 3183, 3212, 3219, 3227, 3814
Zero-point energy: 115.0 kcal/mol
Entropy at 298.15 K (vibrations below 60 cm^-1 counted as 60): 499.1 J/(mol K)
Rotational constants (GHz): 1.212, 0.284, 0.258

O=C(/C=C(\O)c1ccc(F)cc1)Cc1ccco1, C14H11FO3:

29
O=C(/C=C(\O)c1ccc(F)cc1)Cc1ccco1
C 2.644 -0.657 2.194
O 2.855 -0.061 -0.448
H -0.417 0.486 -0.314
O -1.976 -0.400 -2.698
H -4.681 0.538 -1.123
H -0.812 -1.423 3.748
H 3.608 -0.448 1.756
C -3.724 0.456 -1.606
H -2.799 2.511 -1.470
H -0.654 -0.662 1.397
C 2.556 -1.088 3.510
H 2.796 0.282 -1.382
C -1.708 0.915 -2.457
H -0.352 2.487 -2.805
C 0.245 -0.764 1.985
C 0.576 0.435 -0.727
H 3.434 -1.222 4.123
C 1.493 -0.484 1.421
C 1.621 -0.018 0.030
C 0.143 -1.197 3.298
C -3.205 -0.658 -2.174
H -0.183 1.151 -3.933
H -3.564 -1.662 -2.295
C -0.377 1.399 -2.890
F 1.209 -1.767 5.306
O 1.915 0.851 -2.613
C 0.795 0.864 -2.080
C -2.743 1.485 -1.790
C 1.304 -1.348 4.037

Vibrational wavenumbers, cm⁻¹: 17, 27, 41, 52, 73, 107, 130, 167, 230, 266, 308, 322, 326, 402, 419, 433, 475, 508, 518, 585, 611, 618, 642, 678, 691, 748, 750, 778, 797, 812, 827, 831, 865, 868, 880, 899, 915, 949, 966, 969, 972, 988, 1030, 1033, 1102, 1104, 1120, 1167, 1179, 1185, 1214, 1242, 1274, 1286, 1310, 1320, 1327, 1328, 1392, 1424, 1438, 1448, 1478, 1549, 1552, 1635, 1643, 1650, 1657, 1681, 3061, 3106, 3115, 3202, 3213, 3220, 3227, 3244, 3257, 3268, 3294
Zero-point energy: 137.9 kcal/mol
Entropy at 298.15 K (vibrations below 60 cm^-1 counted as 60): 523.0 J/(mol K)
Rotational constants (GHz): 0.695, 0.213, 0.170